Proton affinity by substituent, computed (gas phase, 298.15 K, machine-learned potential, ±0.02 eV):

substituent,molecule,product,proton affinity (eV)
nitro,C=CC(N)C(=O)NC[N+](=O)[O-],C=CC(N)C(=[OH+])NC[N+](=O)[O-],9.073
chloro,C=CC(N)C(=O)NCCl,C=CC(N)C(=[OH+])NCCl,9.332
bromo,C=CC(N)C(=O)NCBr,C=CC(N)C(=[OH+])NCBr,9.333
methoxy,C=CC(N)C(=O)NCOC,C=CC(N)C(=[OH+])NCOC,9.529
methylthio,C=CC(N)C(=O)NCSC,C=CC(N)C(=[OH+])NCSC,9.567
formyl,C=CC(N)C(=O)NCC=O,C=CC(N)C(=[OH+])NCC=O,9.594
methoxycarbonyl,C=CC(N)C(=O)NCC(=O)OC,C=CC(N)C(=[OH+])NCC(=O)OC,9.644
silyl,C=CC(N)C(=O)NC[SiH3],C=CC(N)C(=[OH+])NC[SiH3],9.687
carbamoyl,C=CC(N)C(=O)NCC(N)=O,C=CC(N)C(=[OH+])NCC(N)=O,9.722
isopropyl,C=CC(N)C(=O)NCC(C)C,C=CC(N)C(=[OH+])NCC(C)C,9.755
tert-butyl,C=CC(N)C(=O)NCC(C)(C)C,C=CC(N)C(=[OH+])NCC(C)(C)C,9.769
acetamido,C=CC(N)C(=O)NCNC(C)=O,C=CC(N)C(=[OH+])NCNC(C)=O,9.895